## Calculated bond strengths (isolated molecules, 298.15 K, from a machine-learned potential, ±2 kJ/mol)

### COC(=O)CC(=O)N(C)CC1CC1

| bond | radicals formed | bond dissociation enthalpy (kJ/mol) |
| --- | --- | --- |
| C-H | COC(=O)CC(=O)N(C)CC1[CH]C1 + [H] | 454 |
| C-H | COC(=O)CC(=O)N(C)C[C]1CC1 + [H] | 444 |
| C-O | C[O] + CN(CC1CC1)C(=O)C[C]=O | 419 |
| C-H | [CH2]OC(=O)CC(=O)N(C)CC1CC1 + [H] | 417 |
| C-H | COC(=O)[CH]C(=O)N(C)CC1CC1 + [H] | 396 |
| C-H | [CH2]N(CC1CC1)C(=O)CC(=O)OC + [H] | 387 |
| C-H | COC(=O)CC(=O)N(C)[CH]C1CC1 + [H] | 387 |
| C-N | COC(=O)C[C]=O + C[N]CC1CC1 | 385 |
| C-C | [CH2]N(C)C(=O)CC(=O)OC + [CH]1CC1 | 385 |
| C-N | COC(=O)CC(=O)[N]CC1CC1 + [CH3] | 373 |
| C-C | CO[C]=O + [CH2]C(=O)N(C)CC1CC1 | 373 |
| C-N | C[N]C(=O)CC(=O)OC + [CH2]C1CC1 | 369 |
| C-O | [CH3] + CN(CC1CC1)C(=O)CC([O])=O | 368 |
| C-C | [CH2]C(=O)OC + CN([C]=O)CC1CC1 | 336 |

### NCBCCF

| bond | radicals formed | bond dissociation enthalpy (kJ/mol) |
| --- | --- | --- |
| C-F | [CH2]CBCN + [F] | 457 |
| B-H | NC[B]CCF + [H] | 436 |
| C-B | [BH]CN + [CH2]CF | 434 |
| N-H | [NH]CBCCF + [H] | 411 |
| C-H | NCBC[CH]F + [H] | 397 |
| C-B | [CH2]N + [BH]CCF | 392 |
| C-H | NCB[CH]CF + [H] | 384 |
| C-C | [CH2]BCN + [CH2]F | 353 |
| C-N | [NH2] + [CH2]BCCF | 319 |
| C-H | N[CH]BCCF + [H] | 296 |